Computed electron affinities of radicals (isolated molecules, 298.15 K, machine-learned potential, ±3 kJ/mol):

| radical | anion | electron affinity (kJ/mol) |
| --- | --- | --- |
| COC(=O)[CH]C(=O)Nc1cccc(S(C)(=O)=O)c1 | COC(=O)[CH-]C(=O)Nc1cccc(S(C)(=O)=O)c1 | 316.2 |
| COC(=O)CC(=O)[N]c1cccc(S(C)(=O)=O)c1 | COC(=O)CC(=O)[N-]c1cccc(S(C)(=O)=O)c1 | 333.2 |
| [CH2]S(=O)(=O)c1cccc(NC(=O)CC(=O)OC)c1 | [CH2-]S(=O)(=O)c1cccc(NC(=O)CC(=O)OC)c1 | 233.1 |
| COC(=O)[CH]C(=O)Nc1cccc(SC)c1 | COC(=O)[CH-]C(=O)Nc1cccc(SC)c1 | 295.8 |
| COC(=O)CC(=O)[N]c1cccc(SC)c1 | COC(=O)CC(=O)[N-]c1cccc(SC)c1 | 289.0 |
| COC(=O)[CH]C(=O)Nc1cccc([N+](=O)[O-])c1 | COC(=O)[CH-]C(=O)Nc1cccc([N+](=O)[O-])c1 | 319.3 |
| COC(=O)CC(=O)[N]c1cccc([N+](=O)[O-])c1 | COC(=O)CC(=O)[N-]c1cccc([N+](=O)[O-])c1 | 338.9 |